**Acidities of CC(O)(O)c1ccc(Cl)cc1, calculated (gas phase, 298.15 K, ±0.02 eV)**

ion formed	atom	deprotonation enthalpy (eV)
CC([O-])(O)c1ccc(Cl)cc1	O	15.341